Calculated enthalpies of isomers (isolated molecules, 298.15 K):

C14H19NO2 (±0.3 kcal/mol):

isomer	enthalpy above the lowest of these (kcal/mol)
CC(C)[C@@H]1CC[C@@H](c2ccc([N+](=O)[O-])cc2)C1	0.0
CC(C)[C@@H]1CC[C@H](c2ccc([N+](=O)[O-])cc2)C1	0.2

C13H15NO (±0.7 kcal/mol):

isomer	enthalpy above the lowest of these (kcal/mol)
CCc1ccc(-c2ccc(OC)cc2)[nH]1	0.0
CN(C)c1ccc(Cc2ccccc2)o1	12.6
CC(C)(C)[C@@H]1O[C@H]1c1ccc(C#N)cc1	13.7
CC#C/C(Cc1ccc(OC)cc1)=N\C	48.2

C12H16S (±0.2 kcal/mol):

isomer	enthalpy above the lowest of these (kcal/mol)
c1csc([C@@H]2C[C@H]3CCC[C@@H]2C3)c1	0.0
c1csc([C@@H]2C[C@@H]3CCC[C@H]2C3)c1	0.8

C10H10N4O3S (±0.8 kcal/mol):

isomer	enthalpy above the lowest of these (kcal/mol)
CSc1cc(NCc2ncno2)cnc1C(=O)O	0.0
O=C(O[C@@H]1CCOc2cn[nH]c2S1)c1ccn[nH]1	11.1
O=S(=O)(N[C@@H](O)c1cccnn1)c1ccncc1	15.2
CS(=O)(=O)c1ncccc1COc1cnncn1	23.9
COc1cccc(S(=O)(=O)Nc2ccnnn2)c1	36.9

C6H5F3O3 (±0.5 kcal/mol):

isomer	enthalpy above the lowest of these (kcal/mol)
O=C(O)/C=C/C(=O)CC(F)(F)F	0.0
O=C[C@@H]1C[C@@H](C(F)(F)F)C(=O)O1	1.6
O=CC(=O)CCC(=O)C(F)(F)F	19.2
O=C[C@@H](O)/C=C/C(=O)C(F)(F)F	29.6

C14H28 (±0.2 kcal/mol):

isomer	enthalpy above the lowest of these (kcal/mol)
CC(C)(C)[C@@H]1CCCC[C@H]1C(C)(C)C	0.0
CC(C)(C)[C@@H]1CCCC[C@@H]1C(C)(C)C	5.5

C9H6N8O3 (±0.9 kcal/mol):

isomer	enthalpy above the lowest of these (kcal/mol)
NC(=O)c1nncc(NC(=O)c2ncnc(C=O)n2)n1	0.0
N#Cc1[nH]cc([N+](=O)[O-])c1NC(=O)Nc1ccnnn1	80.7

C8H12O3 (±0.2 kcal/mol):

isomer	enthalpy above the lowest of these (kcal/mol)
CC(C)[C@@H]1C[C@H](C=O)OC1=O	0.0
CC(C)[C@@H]1C[C@@H](C=O)OC1=O	0.4